Computed bond dissociation enthalpies of O=C(Cc1ccncc1)C(=O)Cc1cccs1 (gas phase, 298.15 K, machine-learned potential, ±0.03 eV):

bond: radicals formed, bond dissociation enthalpy (eV)
C-C: O=[C]C(=O)Cc1ccncc1 + [CH2]c1cccs1, 3.105
C-C: O=[C]C(=O)Cc1cccs1 + [CH2]c1ccncc1, 3.229
C-C: O=[C]Cc1ccncc1 + O=[C]Cc1cccs1, 3.364
C-H: O=C([CH]c1cccs1)C(=O)Cc1ccncc1 + [H] (hydrogen atom), 3.400
C-H: O=C([CH]c1ccncc1)C(=O)Cc1cccs1 + [H] (hydrogen atom), 3.793
C-C: [CH2]C(=O)C(=O)Cc1cccs1 + [c]1ccncc1, 4.236
C-C: [CH2]C(=O)C(=O)Cc1ccncc1 + [c]1cccs1, 4.455
C-H: O=C(Cc1c[c]ncc1)C(=O)Cc1cccs1 + [H] (hydrogen atom), 4.664
C-H: O=C(Cc1[c]cncc1)C(=O)Cc1cccs1 + [H] (hydrogen atom), 4.946
C-H: O=C(Cc1ccncc1)C(=O)Cc1c[c]cs1 + [H] (hydrogen atom), 5.011
C-H: O=C(Cc1ccncc1)C(=O)Cc1[c]ccs1 + [H] (hydrogen atom), 5.035
C-H: O=C(Cc1ccncc1)C(=O)Cc1cc[c]s1 + [H] (hydrogen atom), 5.122